Calculated geometry and vibrations (gas phase, Å, at the energy minimum)

**O=[N+]([O-])[C@@H]1C[C@H]2CCC[C@@H](O)N[C@@H]2CO1, C9H16N2O4**

31
O=[N+]([O-])[C@@H]1C[C@H]2CCC[C@@H](O)N[C@@H]2CO1
O 1.625 -0.617 3.681
H -2.537 0.203 -2.096
H -1.452 1.891 -0.258
N 2.021 -0.741 2.533
C -2.305 -0.567 -1.353
H 0.319 1.190 2.594
H -0.140 -0.565 0.891
C 0.799 1.203 1.618
H -3.013 -1.387 -1.486
H 2.707 -0.109 -1.386
H 0.970 1.575 -0.934
N 0.030 -0.007 -1.887
C 2.067 -0.204 -0.512
H -1.384 -1.229 -3.572
H 0.699 -0.323 -2.580
C -0.924 -1.101 -1.706
C 2.178 0.576 1.742
O 2.835 0.364 0.557
O -0.975 -1.810 -2.924
C -1.453 1.062 0.454
H 0.941 2.245 1.324
C 0.746 0.522 -0.729
C -0.045 0.481 0.573
H -1.749 1.473 1.422
C -2.474 0.004 0.050
H 2.833 1.161 2.381
H 1.889 -1.263 -0.316
O 2.288 -1.793 1.984
H -2.424 -0.811 0.777
H -0.593 -1.842 -0.969
H -3.479 0.421 0.127

Vibrational wavenumbers, cm⁻¹: 41, 51, 77, 109, 157, 215, 242, 258, 286, 301, 328, 352, 360, 405, 420, 457, 462, 485, 503, 527, 595, 654, 674, 760, 804, 814, 851, 873, 883, 902, 928, 953, 998, 1000, 1031, 1065, 1082, 1097, 1113, 1123, 1139, 1169, 1185, 1211, 1225, 1233, 1260, 1272, 1295, 1310, 1317, 1336, 1342, 1357, 1371, 1375, 1384, 1389, 1398, 1400, 1413, 1420, 1425, 1439, 1479, 1485, 1492, 1500, 1510, 1518, 1616, 2987, 3002, 3009, 3022, 3025, 3026, 3055, 3058, 3071, 3078, 3087, 3119, 3121, 3126, 3516, 3804
Zero-point energy: 166.7 kcal/mol
Entropy at 298.15 K (vibrations below 60 cm^-1 counted as 60): 477.1 J/(mol K)
Rotational constants (GHz): 1.026, 0.403, 0.363

**O=[N+]([O-])[C@@H]1C[C@@H]2CCCC[C@H]2N1, C8H14N2O2**

26
O=[N+]([O-])[C@@H]1C[C@@H]2CCCC[C@H]2N1
C 0.399 0.314 -0.702
H 0.316 -1.587 -1.764
C 1.028 0.972 2.051
H 0.257 1.354 -1.015
H -2.316 -0.465 -2.279
O -2.394 -2.535 -0.119
H -0.390 -0.932 0.849
O -1.810 -2.948 -2.165
C -0.143 -0.599 -1.803
H 1.977 -0.889 0.116
H 0.006 -0.207 -2.805
H 2.540 0.325 -1.027
H 1.209 1.721 2.821
H 3.068 0.971 1.346
C 1.826 0.141 -0.222
N -1.976 -2.202 -1.215
C 2.068 1.115 0.936
H -1.119 0.916 2.346
H -0.598 2.085 1.132
C -1.645 -0.709 -1.460
H 2.032 2.136 0.545
C -0.410 1.086 1.534
C -0.583 0.069 0.431
H -2.645 -0.217 0.241
N -1.849 0.090 -0.301
H 1.151 -0.005 2.528

Vibrational wavenumbers, cm⁻¹: 43, 60, 122, 193, 241, 309, 322, 331, 363, 413, 453, 483, 527, 577, 637, 661, 732, 804, 823, 852, 854, 870, 887, 936, 953, 956, 988, 1072, 1078, 1094, 1112, 1136, 1148, 1155, 1180, 1212, 1239, 1266, 1279, 1292, 1317, 1332, 1338, 1352, 1353, 1375, 1380, 1387, 1402, 1412, 1426, 1466, 1492, 1494, 1499, 1504, 1509, 1608, 2944, 3019, 3023, 3028, 3030, 3035, 3076, 3078, 3082, 3082, 3089, 3115, 3136, 3558
Zero-point energy: 142.4 kcal/mol
Entropy at 298.15 K (vibrations below 60 cm^-1 counted as 60): 417.7 J/(mol K)
Rotational constants (GHz): 2.011, 0.598, 0.533

**O=[N+]([O-])[C@@H]1C[C@H]2CCCC[C@H]2N1, C8H14N2O2**

26
O=[N+]([O-])[C@@H]1C[C@H]2CCCC[C@H]2N1
H -0.852 -2.512 -0.656
H -2.081 1.021 0.306
N -1.312 0.527 -0.126
N -2.943 -1.316 -0.309
C -1.739 -0.558 -0.928
H -2.140 -0.260 -1.893
H 0.972 0.615 2.388
C -0.545 -1.526 -0.999
O -3.358 -2.271 -0.945
C 0.415 1.087 1.575
O -3.409 -0.910 0.742
H 2.178 -0.759 -1.432
C -0.340 -0.007 0.836
H 2.900 0.323 0.719
H 0.828 2.422 -0.063
H 1.947 2.567 1.285
H 3.044 1.430 -0.637
C 1.385 1.852 0.684
C 0.513 -0.888 -0.083
C 2.325 0.885 -0.025
H -0.189 -1.633 -2.021
H 1.039 -1.644 0.501
H -0.842 -0.647 1.574
C 1.522 -0.073 -0.893
H 0.983 0.509 -1.645
H -0.303 1.764 2.044

Vibrational wavenumbers, cm⁻¹: 42, 65, 122, 165, 211, 274, 320, 353, 368, 420, 458, 475, 589, 616, 648, 692, 758, 786, 803, 849, 856, 876, 891, 928, 942, 968, 980, 1033, 1061, 1073, 1089, 1115, 1134, 1178, 1185, 1195, 1246, 1265, 1282, 1298, 1320, 1324, 1336, 1356, 1372, 1380, 1384, 1393, 1402, 1408, 1419, 1462, 1488, 1489, 1495, 1504, 1507, 1608, 2974, 3016, 3028, 3029, 3040, 3060, 3070, 3077, 3080, 3084, 3090, 3113, 3133, 3559
Zero-point energy: 142.4 kcal/mol
Entropy at 298.15 K (vibrations below 60 cm^-1 counted as 60): 418.2 J/(mol K)
Rotational constants (GHz): 2.233, 0.609, 0.525

**O=[N+]([O-])[C@@H]1C[C@@H]2CCCCCC[C@H]2[C@@H]1C[C@]12CCC[C@H]1CC2, C19H31NO2**

53
O=[N+]([O-])[C@@H]1C[C@@H]2CCCCCC[C@H]2[C@@H]1C[C@]12CCC[C@H]1CC2
H -2.247 -0.192 -0.962
H -0.319 -1.322 1.160
C 0.267 0.034 -0.376
H 2.874 -1.391 -1.084
H -1.414 2.256 -1.550
H -3.062 3.614 2.592
C 0.735 2.193 -1.375
C 1.534 -3.363 1.170
N 2.296 1.272 0.345
H 1.301 -2.117 -2.821
H 4.109 -2.859 0.286
H -4.636 2.446 1.339
C 0.603 -1.070 0.627
H -0.617 1.243 1.149
H -3.749 1.220 2.213
C 1.486 -2.864 -2.049
H -2.286 -0.452 0.768
C -3.663 1.953 1.406
H 0.039 -4.055 -0.847
H 3.123 -4.879 1.230
H 0.670 2.086 -2.458
C -2.183 3.933 0.650
C -0.677 2.279 -0.742
O 1.854 2.030 1.196
H 0.658 -3.869 1.579
H 2.026 -2.828 1.988
C -0.829 3.597 0.022
H -0.068 3.613 0.806
H 1.327 3.084 -1.173
C -2.625 3.010 1.796
C 2.534 -4.313 0.510
C 1.160 -2.371 0.068
C 3.383 -3.372 -0.349
H -0.574 4.405 -0.671
C 2.394 -2.350 -0.907
H -0.092 -0.419 -1.307
C -2.206 0.325 0.003
H -1.746 2.540 2.237
H 3.936 -3.887 -1.135
C 0.309 -3.021 -1.059
H 2.091 0.469 -1.532
C -3.434 1.225 0.087
H -2.100 4.952 1.033
C -0.834 0.998 0.108
H -2.957 3.971 -0.121
H 1.825 -3.780 -2.532
C 1.418 0.944 -0.827
H -4.310 0.602 -0.108
H -0.601 -2.482 -1.322
H 1.285 -0.680 1.389
H 2.009 -5.033 -0.122
H -3.406 1.951 -0.728
O 3.387 0.723 0.400

Vibrational wavenumbers, cm⁻¹: 27, 38, 50, 58, 69, 81, 97, 130, 155, 185, 188, 220, 239, 260, 262, 270, 293, 319, 323, 348, 376, 389, 394, 432, 448, 471, 520, 525, 569, 585, 607, 639, 650, 729, 741, 750, 762, 790, 810, 818, 836, 840, 843, 863, 870, 885, 895, 900, 928, 952, 960, 964, 971, 972, 982, 1002, 1008, 1018, 1027, 1047, 1067, 1071, 1087, 1098, 1109, 1114, 1126, 1135, 1139, 1148, 1159, 1166, 1184, 1190, 1215, 1223, 1225, 1228, 1235, 1254, 1261, 1263, 1267, 1273, 1290, 1292, 1298, 1309, 1323, 1324, 1332, 1334, 1334, 1342, 1347, 1356, 1357, 1368, 1369, 1373, 1389, 1395, 1396, 1398, 1404, 1406, 1415, 1416, 1478, 1482, 1484, 1484, 1489, 1491, 1493, 1494, 1495, 1498, 1510, 1516, 1516, 1603, 2998, 3011, 3015, 3016, 3016, 3019, 3023, 3026, 3035, 3039, 3041, 3042, 3046, 3046, 3053, 3054, 3054, 3061, 3065, 3068, 3073, 3078, 3079, 3089, 3091, 3091, 3104, 3109, 3110, 3123, 3156
Zero-point energy: 301.7 kcal/mol
Entropy at 298.15 K (vibrations below 60 cm^-1 counted as 60): 609.1 J/(mol K)
Rotational constants (GHz): 0.517, 0.178, 0.154

**O=[N+]([O-])[C@@H]1C[C@@H]2CCCCCC[C@H]2[C@H]1C[C@@]12CCC[C@@H]1CC2, C19H31NO2**

53
O=[N+]([O-])[C@@H]1C[C@@H]2CCCCCC[C@H]2[C@H]1C[C@@]12CCC[C@@H]1CC2
H 1.976 1.132 0.153
C 1.300 1.982 0.020
C 1.487 2.653 -2.343
H -0.216 -0.329 1.258
C -1.500 -2.003 0.715
H 0.630 -3.572 1.247
H -1.472 2.530 -1.904
O -2.644 -0.686 -3.603
H 2.917 3.333 0.649
H 1.486 4.139 0.020
C 1.352 -2.753 1.243
H -0.270 0.533 -2.742
H -1.463 0.651 -0.385
H 1.946 -3.054 3.253
H 0.927 -2.252 -0.790
H -1.150 -3.010 0.468
H 2.300 -3.206 0.945
C 1.523 -2.232 2.669
C 2.129 3.263 -0.099
C 2.663 3.192 -1.533
H 2.277 -1.441 2.675
H 3.025 4.151 -1.906
H -0.749 3.521 -0.632
C -0.533 2.932 -1.524
O -3.415 0.538 -1.989
C -1.849 -1.103 -1.455
N -2.713 -0.363 -2.426
H -1.555 -2.573 4.158
H -0.762 -3.585 2.983
H -3.240 -2.521 -0.526
C -1.983 -2.005 2.160
H -0.079 3.624 -3.584
H 0.525 -1.736 4.479
H 1.786 -1.005 0.086
C -2.621 -1.661 -0.276
C 0.585 1.868 -1.328
H -2.902 -2.595 2.212
H 1.798 2.100 -3.228
C -1.011 -2.545 3.213
H -3.263 -0.872 0.120
C -0.346 -1.002 0.412
H 1.055 -0.170 -1.845
H 0.585 4.692 -2.343
C 0.976 -1.732 0.172
C 0.276 -1.730 3.417
H 3.493 2.484 -1.572
C 0.173 0.467 -1.742
C -0.849 -0.159 -0.792
H 0.077 -0.685 3.175
H -2.261 -0.980 2.429
H -1.364 -1.875 -2.048
C 0.335 3.658 -2.579
H 0.606 1.994 0.863

Vibrational wavenumbers, cm⁻¹: 30, 38, 43, 50, 68, 91, 109, 125, 148, 175, 193, 213, 231, 249, 261, 267, 295, 322, 337, 352, 368, 387, 395, 429, 468, 474, 516, 532, 569, 576, 596, 621, 674, 730, 745, 750, 755, 774, 806, 816, 838, 842, 864, 868, 887, 890, 898, 925, 938, 953, 956, 965, 970, 972, 977, 998, 1002, 1017, 1039, 1049, 1062, 1073, 1082, 1088, 1107, 1111, 1126, 1129, 1132, 1151, 1161, 1170, 1182, 1191, 1199, 1220, 1223, 1232, 1251, 1255, 1261, 1265, 1277, 1280, 1287, 1289, 1296, 1305, 1315, 1323, 1326, 1334, 1346, 1349, 1350, 1353, 1360, 1363, 1370, 1376, 1380, 1392, 1395, 1403, 1406, 1409, 1412, 1417, 1478, 1483, 1485, 1487, 1490, 1492, 1493, 1497, 1501, 1506, 1509, 1514, 1517, 1604, 3003, 3007, 3013, 3017, 3023, 3024, 3025, 3027, 3033, 3037, 3042, 3043, 3049, 3052, 3054, 3055, 3058, 3061, 3068, 3071, 3076, 3078, 3078, 3083, 3087, 3101, 3102, 3103, 3106, 3121, 3121
Zero-point energy: 301.8 kcal/mol
Entropy at 298.15 K (vibrations below 60 cm^-1 counted as 60): 609.5 J/(mol K)
Rotational constants (GHz): 0.349, 0.220, 0.155

**O=[N+]([O-])[C@@H]1C[C@H]2CCCOC[C@@]2(/N=N/c2cc(Cl)ns2)C1, C12H15ClN4O3S**

36
O=[N+]([O-])[C@@H]1C[C@H]2CCCOC[C@@]2(/N=N/c2cc(Cl)ns2)C1
C -3.033 -2.630 1.548
H 0.150 2.551 -3.628
N -0.068 -1.398 0.158
C -1.751 -2.460 1.104
H -3.810 -1.886 1.517
C 0.465 -0.165 -0.472
N 2.366 -0.696 1.861
H -1.242 -0.021 -1.784
C -0.563 2.252 -0.226
H 1.563 1.845 1.968
H 0.011 -1.152 -2.316
C 1.984 -0.324 -0.544
H 3.566 0.528 0.713
H 2.018 2.317 0.331
C 0.212 1.096 0.407
O 1.441 -0.573 2.651
C 2.503 0.308 0.741
N -1.249 -1.278 0.539
H 1.086 3.035 -1.406
H -1.590 1.930 -0.416
C -0.161 -0.169 -1.876
C 0.013 2.857 -1.504
O 0.413 0.772 -2.747
C 1.600 1.510 0.934
N -2.111 -4.720 2.024
O 3.193 -1.592 1.882
Cl -4.640 -4.540 2.702
H -1.314 1.884 -2.891
H -0.447 3.835 -1.668
C -0.236 2.033 -2.752
C -3.164 -3.946 2.056
H 2.360 0.263 -1.382
H 2.290 -1.360 -0.669
H -0.631 3.034 0.533
S -0.845 -3.900 1.354
H -0.381 0.760 1.256

Vibrational wavenumbers, cm⁻¹: 19, 23, 45, 46, 69, 84, 106, 124, 157, 192, 211, 229, 252, 294, 308, 314, 334, 352, 372, 387, 422, 442, 451, 484, 505, 534, 564, 581, 606, 621, 647, 688, 707, 735, 743, 820, 823, 826, 848, 863, 886, 894, 913, 928, 937, 967, 976, 990, 1026, 1040, 1051, 1099, 1117, 1121, 1132, 1153, 1186, 1204, 1215, 1228, 1235, 1250, 1275, 1280, 1313, 1326, 1339, 1346, 1355, 1362, 1371, 1372, 1382, 1403, 1408, 1412, 1421, 1422, 1470, 1481, 1490, 1493, 1499, 1513, 1544, 1567, 1606, 2997, 3019, 3026, 3035, 3061, 3066, 3074, 3080, 3083, 3093, 3104, 3130, 3135, 3137, 3255
Zero-point energy: 174.6 kcal/mol
Entropy at 298.15 K (vibrations below 60 cm^-1 counted as 60): 587.2 J/(mol K)
Rotational constants (GHz): 0.438, 0.149, 0.126